Bonds broken and formed (computed, isolated molecules, 298.15 K, bond dissociation enthalpies in kJ/mol, from a machine-learned potential, ±2 kJ/mol):

C#CCC=CC(C)(C)C + Cl → CC(C)(C)C=CCCl + C#C: ΔH 42 kJ/mol
  broken: C-C in C#CCC=CC(C)(C)C 463, Cl-H in Cl 431
  formed: C-Cl in CC(C)(C)C=CCCl 295, C-H in C#C 557

O=Cc1ccc(B(O)O)nn1 + OO → O=C(O)c1ccc(B(O)O)nn1 + O: ΔH -373 kJ/mol
  broken: C-H in O=Cc1ccc(B(O)O)nn1 377, O-O in OO 210
  formed: C-O in O=C(O)c1ccc(B(O)O)nn1 464, H-O in O 496